## Proton affinities, calculated (isolated molecules, 298.15 K, ±0.6 kcal/mol)

### O=C(Cc1ncsn1)n1ncnn1

| ion formed | atom | proton affinity (kcal/mol) |
| --- | --- | --- |
| O=C(Cc1nsc[nH+]1)n1ncnn1 | N | 210.1 |
| O=C(Cc1ncs[nH+]1)n1ncnn1 | N | 206.1 |
| O=C(Cc1ncsn1)n1nc[nH+]n1 | N | 203.5 |
| O=C(Cc1ncsn1)n1ncn[nH+]1 | N | 198.3 |
| O=C(Cc1ncsn1)n1nnc[nH+]1 | N | 197.0 |

### CC(=O)CC(N)Cc1ccccc1

| ion formed | atom | proton affinity (kcal/mol) |
| --- | --- | --- |
| CC(=O)CC([NH3+])Cc1ccccc1 | N | 231.3 |

### [N-]=[N+]=NC(=O)COC(F)(F)F

| ion formed | atom | proton affinity (kcal/mol) |
| --- | --- | --- |
| [N-]=[N+]=NC(=[OH+])COC(F)(F)F | O | 189.5 |